## Electron affinities of radicals (calculated, isolated molecules, 298.15 K, from a machine-learned potential, ±0.5 kcal/mol)

radical	anion	electron affinity (kcal/mol)
CC=CC(=O)[CH]c1ccc(OC)cc1	CC=CC(=O)[CH-]c1ccc(OC)cc1	47.3
Cc1ccoc1C(S)=N[O]	Cc1ccoc1C(S)=N[O-]	50.9
Cc1ccoc1C([S])=NO	Cc1ccoc1C([S-])=NO	75.3